Geometry and vibrations (calculated, isolated molecules, Å, at the energy minimum):

c1nc2c(s1)NCCCC2, C7H10N2S

20
C7H10N2S
H -2.9658 1.9048 -2.5461
N -1.6019 1.8528 -0.9474
C -1.1438 -0.3994 -0.6829
H 1.8117 1.0045 -0.0989
H 1.3100 -1.3159 -1.0629
H 1.1303 -2.6775 0.0501
C -0.9261 0.8791 -0.2451
H -0.5344 0.8883 1.8433
C -0.0672 1.2507 0.9219
C -2.3255 1.3346 -1.8923
N -0.5910 -1.5680 -0.1602
C 1.3594 0.7087 0.8514
H -0.0512 2.3379 0.9746
H 1.9445 1.1826 1.6414
C 0.8712 -1.6310 -0.1080
H -0.9840 -2.3950 -0.5798
C 1.4677 -0.8033 1.0216
H 0.9919 -1.1022 1.9586
S -2.2200 -0.3808 -2.0353
H 2.5240 -1.0709 1.0963

Vibrational wavenumbers, cm⁻¹: 79, 139, 230, 249, 312, 340, 379, 440, 490, 532, 540, 608, 669, 678, 749, 781, 810, 833, 874, 903, 954, 991, 1006, 1078, 1112, 1128, 1171, 1218, 1257, 1283, 1291, 1319, 1340, 1384, 1392, 1402, 1411, 1460, 1477, 1486, 1490, 1497, 1511, 1604, 2984, 3017, 3028, 3031, 3075, 3082, 3088, 3106, 3231, 3592
Zero-point energy: 4.534 eV
Entropy at 298.15 K (vibrations below 60 cm^-1 counted as 60): 378.5 J/(mol K)
Rotational constants (GHz): 2.212, 0.985, 0.721

COc1ccnc(-c2ccc(C#N)cc2)n1, C12H9N3O

25
C12H9N3O
H -3.2397 -1.8316 0.0588
C 3.1161 1.3150 0.6950
C 0.7335 0.5532 -0.2559
N 1.4382 1.3915 -1.0049
C -2.2850 0.2056 -2.4858
H 4.0731 1.6132 1.0915
C -4.3565 -1.0812 -2.2373
C -0.5896 0.1244 -0.7700
N -5.3924 -1.4117 -2.6368
H -0.4258 1.2779 -2.5626
O 2.7169 -0.0204 2.5717
N 1.1067 0.0522 0.9358
H 2.3700 -1.1554 4.1893
C -1.3841 -0.7536 -0.0306
C 1.8466 -0.9124 3.2720
C -2.6218 -1.1523 -0.5100
C 2.2820 0.4343 1.3953
H 0.8974 -0.4284 3.4881
C -3.0749 -0.6721 -1.7398
H -1.0213 -1.1167 0.9186
H 1.6654 -1.8091 2.6845
C -1.0489 0.5998 -2.0002
H 3.2073 2.4453 -1.1197
C 2.6312 1.7616 -0.5106
H -2.6444 0.5709 -3.4365

Vibrational wavenumbers, cm⁻¹: 33, 55, 87, 112, 143, 157, 185, 236, 243, 262, 285, 409, 415, 433, 477, 479, 543, 554, 554, 620, 656, 689, 711, 751, 792, 804, 848, 863, 878, 917, 993, 1004, 1006, 1007, 1039, 1062, 1100, 1124, 1129, 1185, 1195, 1217, 1218, 1261, 1304, 1320, 1332, 1368, 1421, 1438, 1459, 1497, 1509, 1516, 1547, 1604, 1616, 1635, 1659, 2279, 3060, 3142, 3178, 3187, 3205, 3206, 3223, 3226, 3235
Zero-point energy: 5.139 eV
Entropy at 298.15 K (vibrations below 60 cm^-1 counted as 60): 478.8 J/(mol K)
Rotational constants (GHz): 1.398, 0.259, 0.219

OCC[C@@]1(COc2ccc[nH]2)[C@@H](Cl)N[C@@H](Cl)[C@@H]1Cl, C11H15Cl3N2O2

33
C11H15Cl3N2O2
Cl -3.2296 -3.3714 1.2935
C -0.0383 -1.3529 0.2763
H 1.9414 -1.8534 0.9042
C 1.3267 -1.9888 0.0113
H 2.9011 -2.2041 -1.4082
H -0.5913 -3.1793 1.2799
H -0.9503 -0.7886 -1.6613
C -0.7813 -2.1161 1.3912
H -0.8795 0.4632 1.1293
H 0.4978 5.1941 -1.6005
H 1.1735 -3.0608 -0.1174
C 0.0478 0.1290 0.6628
C 0.3729 4.3801 -0.9112
H -0.0891 2.6326 1.8547
N 0.4259 3.0709 -1.3433
C 0.2402 2.2480 -0.2763
N -2.3060 -1.2662 -0.1586
H 2.0934 0.4244 -0.9206
H 0.8715 0.2849 1.3609
C -2.2726 -1.8431 1.1509
Cl -1.0029 -3.1335 -1.6549
C 0.1522 4.3639 0.4372
O 2.7750 -0.2512 -0.9735
C -1.0870 -1.4859 -0.8451
H 0.5757 2.7589 -2.2839
O 0.2650 0.9091 -0.5123
Cl -0.2772 -1.6941 3.0418
H -2.7118 -1.1897 1.8977
H 1.4716 -1.4345 -2.0769
H -3.1583 -1.3898 -0.6808
H 0.0616 5.2292 1.0691
C 0.0670 2.9986 0.8566
C 2.1146 -1.4835 -1.1926

Vibrational wavenumbers, cm⁻¹: 28, 36, 45, 52, 71, 88, 111, 138, 165, 179, 187, 209, 224, 240, 302, 308, 334, 369, 392, 412, 442, 450, 486, 525, 555, 591, 608, 623, 639, 656, 707, 723, 761, 767, 798, 834, 860, 864, 891, 898, 921, 987, 996, 1021, 1041, 1046, 1061, 1085, 1105, 1108, 1140, 1143, 1144, 1162, 1198, 1238, 1249, 1268, 1274, 1282, 1301, 1303, 1327, 1342, 1354, 1370, 1392, 1406, 1427, 1433, 1444, 1459, 1477, 1510, 1513, 1516, 1535, 1625, 3018, 3045, 3048, 3097, 3103, 3104, 3122, 3130, 3171, 3257, 3273, 3286, 3607, 3689, 3802
Zero-point energy: 7.099 eV
Entropy at 298.15 K (vibrations below 60 cm^-1 counted as 60): 577.7 J/(mol K)
Rotational constants (GHz): 0.452, 0.200, 0.182

OCC[C@@]1(COc2ccc[nH]2)[C@@H](Cl)N[C@H](Cl)[C@@H]1Cl, C11H15Cl3N2O2

33
C11H15Cl3N2O2
H 0.5729 2.6587 -4.5670
C 2.2302 1.5990 -3.6343
O 0.9029 -0.0124 -0.8372
H 3.1096 1.7844 -4.2225
C -0.3593 -0.7122 1.0490
H -3.0834 -2.5724 1.4514
H -1.6727 -1.2263 2.6596
C 0.6127 1.2480 2.4777
Cl 0.3767 -3.2241 2.1083
H 0.8423 3.0179 1.6919
Cl -2.6890 0.6702 1.8012
C -1.7717 -0.8360 1.6483
C -2.4803 -1.9306 0.8150
N -1.3967 -2.5962 0.1662
C 0.9395 2.0254 -3.7786
H 3.0988 0.3753 -2.1146
C -0.3893 0.0891 -0.2537
O 0.9234 2.1116 1.3913
H -0.8815 1.6126 -2.5200
H -1.5192 -3.5690 -0.0569
H 0.6751 -0.8170 2.9185
C -0.1423 -2.1887 0.6615
Cl -3.6579 -1.3201 -0.4051
H -0.6141 1.1326 -0.0446
C 1.0433 0.7373 -1.9516
H 1.3387 1.3839 3.2839
N 2.2829 0.8032 -2.5078
C 0.1689 1.4786 -2.7042
H -1.1333 -0.3152 -0.9420
C 0.7049 -0.1968 2.0231
H -0.3789 1.4692 2.8761
H 0.6630 -2.3338 -0.0482
H 1.6838 -0.3463 1.5653

Vibrational wavenumbers, cm⁻¹: 5, 31, 34, 51, 54, 84, 109, 143, 165, 186, 200, 205, 210, 253, 269, 291, 304, 325, 367, 405, 412, 414, 436, 491, 524, 556, 623, 632, 641, 646, 700, 709, 752, 760, 799, 808, 858, 871, 891, 902, 936, 982, 998, 1007, 1023, 1044, 1071, 1094, 1096, 1107, 1141, 1149, 1158, 1176, 1180, 1240, 1266, 1279, 1280, 1286, 1290, 1302, 1305, 1318, 1335, 1361, 1384, 1405, 1426, 1435, 1463, 1472, 1474, 1511, 1517, 1530, 1537, 1630, 3018, 3057, 3061, 3075, 3092, 3108, 3112, 3131, 3162, 3252, 3270, 3283, 3626, 3695, 3855
Zero-point energy: 7.075 eV
Entropy at 298.15 K (vibrations below 60 cm^-1 counted as 60): 584.3 J/(mol K)
Rotational constants (GHz): 0.391, 0.219, 0.204

CCC(=O)[C@@H]1C[C@H](OC)CCN[C@@]2(C(N)=O)CC[C@@H]12, C14H24N2O3

43
C14H24N2O3
C -2.8066 3.8631 -0.4419
C 1.7089 -2.0659 0.1054
N 1.0029 -1.4445 1.2212
H -3.3472 3.7838 0.4991
H 0.5312 1.0962 1.1655
H -0.5094 -3.6697 2.2789
C -2.0986 -0.0579 1.5079
H 0.4653 -1.3594 -1.5042
H -3.0062 -0.5972 1.2434
H -3.5269 4.0095 -1.2447
C -1.0606 -2.6653 0.5575
H 1.4060 -3.1079 -0.0591
H 0.1068 0.9928 -1.8610
C 0.7317 1.1569 -0.9793
H -0.4887 -0.2795 2.9704
H -2.1724 4.7441 -0.3777
C -0.4377 -1.3673 1.1000
O -0.7952 3.1344 1.3106
C 3.9711 0.1576 -2.2024
H 4.5103 0.5251 -1.3235
H 2.5403 0.3295 -0.1709
C 1.9078 0.1972 -1.0590
C -0.1242 1.0849 0.2931
C -1.1591 -0.9076 2.3846
H -1.4604 -0.3711 -0.6156
H 2.1015 -1.7438 -1.9600
H -1.4424 2.6874 -1.6447
H -2.3606 0.9262 1.8898
H 2.7702 -2.0690 0.3618
C -1.0507 -0.1328 0.3638
H -1.5990 -1.6725 3.0231
C -1.9758 2.6186 -0.6932
C 1.5031 -1.2772 -1.1769
H 4.0325 -0.9352 -2.2148
O 2.6414 0.6170 -2.2060
O -1.6461 -2.7404 -0.5056
H 4.4461 0.5422 -3.1005
H 1.2587 -1.8776 2.0982
H -2.6060 1.7291 -0.7772
C -0.9512 2.3593 0.3904
H -1.2986 -4.6189 1.0731
H 1.1473 2.1636 -1.0642
N -0.8597 -3.7582 1.3447

Vibrational wavenumbers, cm⁻¹: 31, 39, 47, 56, 70, 93, 97, 124, 148, 179, 189, 193, 200, 214, 230, 240, 268, 273, 287, 323, 345, 358, 389, 436, 471, 474, 501, 527, 538, 545, 566, 598, 636, 660, 702, 748, 768, 790, 812, 818, 871, 876, 912, 920, 960, 965, 989, 1010, 1014, 1020, 1056, 1066, 1084, 1094, 1104, 1120, 1125, 1139, 1146, 1154, 1183, 1190, 1199, 1204, 1227, 1228, 1252, 1262, 1263, 1274, 1283, 1289, 1293, 1303, 1323, 1353, 1354, 1365, 1387, 1390, 1398, 1409, 1417, 1421, 1462, 1478, 1481, 1484, 1491, 1495, 1501, 1502, 1507, 1512, 1518, 1519, 1624, 1755, 1759, 2980, 2981, 2992, 3027, 3036, 3044, 3053, 3054, 3058, 3062, 3067, 3070, 3073, 3082, 3098, 3103, 3115, 3130, 3134, 3136, 3136, 3532, 3605, 3742
Zero-point energy: 10.246 eV
Entropy at 298.15 K (vibrations below 60 cm^-1 counted as 60): 608.5 J/(mol K)
Rotational constants (GHz): 0.403, 0.344, 0.218